Conformers (calculated, isolated molecules, atoms numbered as in the SMILES, hydrogens last, machine-learned potential, ±0.4 kJ/mol)

CNc1n[nH]cc1O

conformer,shape,relative energy (kJ/mol)
1,C1-N2-C3-N4 5°; C6-C7-O8-H15 140°,0.00
2,C1-N2-C3-N4 -94°; C6-C7-O8-H15 -164°,0.66
3,C1-N2-C3-N4 19°; C6-C7-O8-H15 -3°,3.75
4,C1-N2-C3-N4 -130°; C6-C7-O8-H15 -1°,9.10

OCCCCCOc1ccccc1

conformer,shape,relative energy (kJ/mol)
1,H14-O1-C2-C3 31°; O1-C2-C3-C4 62°; C2-C3-C4-C5 -68°; C3-C4-C5-C6 -58°; C4-C5-C6-O7 78°,0.00
2,H14-O1-C2-C3 -63°; O1-C2-C3-C4 65°; C2-C3-C4-C5 177°; C3-C4-C5-C6 180°; C4-C5-C6-O7 -64°,1.91
3,H14-O1-C2-C3 60°; O1-C2-C3-C4 178°; C2-C3-C4-C5 -179°; C3-C4-C5-C6 -179°; C4-C5-C6-O7 -63°,2.62
4,H14-O1-C2-C3 -179°; O1-C2-C3-C4 62°; C2-C3-C4-C5 173°; C3-C4-C5-C6 60°; C4-C5-C6-O7 59°,4.43
5,H14-O1-C2-C3 179°; O1-C2-C3-C4 -176°; C2-C3-C4-C5 -67°; C3-C4-C5-C6 -175°; C4-C5-C6-O7 -64°,4.92

C(=C\c1ccnc2c1CCC2)/c1cnsc1

conformer,shape,relative energy (kJ/mol)
1,C1-C2-C3-C4 17°; C2-C1-C12-C13 3°,0.00
2,C1-C2-C3-C4 -15°; C2-C1-C12-C13 -4°,0.08
3,C1-C2-C3-C4 -161°; C2-C1-C12-C13 6°,0.69
4,C1-C2-C3-C4 -16°; C2-C1-C12-C13 172°,1.69

COc1ccc(/C=C/C=C/C=O)cc1

conformer,shape,relative energy (kJ/mol)
1,C1-O2-C3-C4 180°; C5-C6-C7-C8 -2°; C7-C8-C9-C10 180°; C9-C10-C11-O12 180°,0.00
2,C1-O2-C3-C4 -1°; C5-C6-C7-C8 2°; C7-C8-C9-C10 -180°; C9-C10-C11-O12 -180°,0.74
3,C1-O2-C3-C4 -180°; C5-C6-C7-C8 -1°; C7-C8-C9-C10 180°; C9-C10-C11-O12 0°,7.56
4,C1-O2-C3-C4 180°; C5-C6-C7-C8 -177°; C7-C8-C9-C10 -180°; C9-C10-C11-O12 0°,8.54

COc1ccc(/C=C\C=C\C=O)cc1

conformer,shape,relative energy (kJ/mol)
1,C1-O2-C3-C4 180°; C5-C6-C7-C8 -38°; C7-C8-C9-C10 175°; C9-C10-C11-O12 180°,0.00
2,C1-O2-C3-C4 -179°; C5-C6-C7-C8 145°; C7-C8-C9-C10 174°; C9-C10-C11-O12 1°,7.05
3,C1-O2-C3-C4 -1°; C5-C6-C7-C8 147°; C7-C8-C9-C10 174°; C9-C10-C11-O12 2°,8.00
4,C1-O2-C3-C4 -179°; C5-C6-C7-C8 140°; C7-C8-C9-C10 -30°; C9-C10-C11-O12 -178°,17.38
5,C1-O2-C3-C4 179°; C5-C6-C7-C8 -41°; C7-C8-C9-C10 -31°; C9-C10-C11-O12 180°,17.70

N#CC(=O)CCC(=O)Br

conformer,shape,relative energy (kJ/mol)
1,C2-C3-C5-C6 176°; C3-C5-C6-C7 -70°; C5-C6-C7-O8 -6°,0.00
2,C2-C3-C5-C6 180°; C3-C5-C6-C7 180°; C5-C6-C7-O8 -1°,2.98
3,C2-C3-C5-C6 -178°; C3-C5-C6-C7 -58°; C5-C6-C7-O8 141°,5.46
4,C2-C3-C5-C6 -35°; C3-C5-C6-C7 -59°; C5-C6-C7-O8 8°,6.62